Proton affinities of O=[N+]([O-])c1nnc([N+](=O)[O-])n1C#CCl, computed (isolated molecules, 298.15 K, ±0.6 kcal/mol)

| ion formed | atom | proton affinity (kcal/mol) |
| --- | --- | --- |
| O=[N+]([O-])c1n[nH+]c([N+](=O)[O-])n1C#CCl | N | 190.6 |